## Proton affinities (calculated, gas phase, 298.15 K, ±0.02 eV)

### NC(=O)C(=O)CC=O

ion formed: atom | proton affinity (eV)
- NC(=[OH+])C(=O)CC=O: O | 8.914

### NC(=O)CC(N)=O

- NC(=O)CC(N)=[OH+]: O | 9.434

### NCC(=O)CC(=O)B(O)O

- [NH3+]CC(=O)CC(=O)B(O)O: N | 9.554
- NCC(=O)CC(=[OH+])B(O)O: O | 8.663
- NCC(=O)CC(=O)B(O)[OH2+]: O | 8.022

### NCC(=O)CC(=O)C1CCC1

- [NH3+]CC(=O)CC(=O)C1CCC1: N | 9.689

### NCC(=O)CC(N)=O

- NC(=O)CC(=O)C[NH3+]: N | 9.710
- NCC(=O)CC(N)=[OH+]: O | 9.373

### Nc1ccc(C(=O)CC(=O)OC(F)(F)F)cc1

- Nc1ccc(C(=[OH+])CC(=O)OC(F)(F)F)cc1: O | 9.493
- [NH3+]c1ccc(C(=O)CC(=O)OC(F)(F)F)cc1: N | 8.764

### O=C(CC(=O)C(F)F)c1ccc(C(F)(F)F)cc1

- O=C(CC(=[OH+])c1ccc(C(F)(F)F)cc1)C(F)F: O | 8.723

### O=C(CC(=O)C1CCC1)B(O)O

- O=C(CC(=[OH+])C1CCC1)B(O)O: O | 9.115
- O=C(CC(=[OH+])B(O)O)C1CCC1: O | 8.622

### O=C(CC(=O)[N+](=O)[O-])c1ccc(F)cc1

- O=C(CC(=[OH+])c1ccc(F)cc1)[N+](=O)[O-]: O | 8.544

### O=C(CC(=O)c1ccc(C(F)(F)F)cc1)B(O)O

- O=C(CC(=[OH+])c1ccc(C(F)(F)F)cc1)B(O)O: O | 9.045
- O=C(CC(=[OH+])B(O)O)c1ccc(C(F)(F)F)cc1: O | 8.586

### O=C(CC(=O)c1ccccc1)c1ccccc1

- O=C(CC(=[OH+])c1ccccc1)c1ccccc1: O | 9.486